**Calculated proton affinities (gas phase, 298.15 K, from a machine-learned potential, ±0.5 kcal/mol)**

COc1nc(CO)co1

ion formed: atom; proton affinity (kcal/mol)
COc1[nH+]c(CO)co1: N; 220.4
C[OH+]c1nc(CO)co1: O; 170.0

COc1nc(N)co1

COc1[nH+]c(N)co1: N; 219.0
COc1nc([NH3+])co1: N; 206.5
C[OH+]c1nc(N)co1: O; 171.8

COc1nc(O)co1

COc1[nH+]c(O)co1: N; 213.9
COc1nc([OH2+])co1: O; 170.8
C[OH+]c1nc(O)co1: O; 167.0

COc1nc(S(C)(=O)=O)co1

COc1[nH+]c(S(C)(=O)=O)co1: N; 208.6
COc1nc(S(C)(=O)=[OH+])co1: O; 195.9
C[OH+]c1nc(S(C)(=O)=O)co1: O; 160.5